Calculated electron affinities of radicals (isolated molecules, 298.15 K, ±1.8 kJ/mol):

{"radical": "FC(F)C(Br)C[S]", "anion": "FC(F)C(Br)C[S-]", "electron_affinity_kj_per_mol": 272.4}